# Calculated geometry (gas phase, Å, at the energy minimum)

18
C5H8O4S
O -0.9821 -1.8557 -0.7636
O 0.9940 -0.8030 -0.9304
H -1.0805 -3.8279 -1.1636
S -0.9984 3.0267 0.5277
H 0.0399 3.8451 0.7273
H 0.6883 1.7760 -0.6527
H 2.2824 1.6523 2.3664
H 0.0888 -2.9357 -2.1775
C -0.1844 -0.7875 -0.6784
O 1.8437 1.9550 1.5617
H -1.5658 0.7607 -1.0986
C -0.3194 -3.0573 -1.1778
C -0.0044 1.5461 0.1521
H 0.4857 -3.2962 -0.4887
C -0.9531 0.4374 -0.2561
O 0.5043 0.2422 2.1150
C 0.7831 1.1483 1.3768
H -1.6222 0.1734 0.5605

Structure: COC(=O)C[C@@H](S)C(=O)O

34
C10H16N4O3S
S -2.4151 -0.2224 -0.7800
H -2.5027 -2.0034 0.6377
C 0.5884 -1.3850 0.9955
H -0.1498 -1.8219 -1.0460
H 1.7214 1.3308 -2.6939
C -2.8413 0.9158 2.2412
H 2.4307 -2.4031 0.3431
H 3.7680 0.8468 -1.6031
H 1.1661 2.5240 -1.5184
C 0.1955 -0.9807 -0.4438
C -2.6757 -0.3837 1.8628
N -2.7275 -1.0200 0.6439
H 0.1818 -2.3192 1.3763
C -0.2631 0.9417 -1.9284
O -2.4107 -1.1380 2.9134
C 2.0693 -1.3991 0.5555
C -0.7028 0.2257 -0.6554
H -0.6525 0.9036 0.1986
C 3.2732 1.1534 -0.6691
H 3.3625 2.2346 -0.5741
H 3.7959 0.6932 0.1657
C 1.1739 1.4579 -1.7472
H 2.7763 -0.8972 1.2103
H -0.9330 1.7652 -2.1684
C 1.6841 -0.6506 -0.7387
H -0.3129 0.2267 -2.7504
N -2.4198 -0.1950 4.0644
H 0.3773 -0.5923 1.7116
H 2.0959 -1.0624 -1.6729
O -3.1922 0.9707 -0.7578
N 1.8705 0.7836 -0.6528
N -2.6619 0.9316 3.6007
O -2.5849 -1.2169 -1.7853
H -3.0849 1.7855 1.6651

Structure: CN1CC[C@@H](S(=O)(=O)Nc2cnno2)[C@@H]2CC[C@@H]21